Reaction enthalpies from bond strengths (calculated, gas phase, 298.15 K, bond dissociation enthalpies in kcal/mol, ±0.6 kcal/mol)

O=C(CO)c1ccccc1 + ClCl (chlorine) -> O=C(Cl)CO + Clc1ccccc1 (chlorobenzene); broken C-C in O=C(CO)c1ccccc1 100.8, Cl-Cl in ClCl (chlorine) 57.8; formed C-Cl in O=C(Cl)CO 84.8, C-Cl in Clc1ccccc1 (chlorobenzene) 96.9; ΔH 158.6 - 181.7 = -23.1 kcal/mol

O=C(CS)c1cccc(-c2ccccc2)c1 + [H][H] (hydrogen) -> CS (methanethiol) + O=Cc1cccc(-c2ccccc2)c1; broken C-C in O=C(CS)c1cccc(-c2ccccc2)c1 77.1, H-H in [H][H] (hydrogen) 104.1; formed C-H in CS (methanethiol) 94.8, C-H in O=Cc1cccc(-c2ccccc2)c1 91.0; ΔH 181.2 - 185.8 = -4.6 kcal/mol